Conformers, calculated (isolated molecules, atoms numbered as in the SMILES, hydrogens last, machine-learned potential, ±0.4 kJ/mol)

C#C[C@@H]1C[C@H](NN)[C@@H]1C#CCCO

conformer: shape | ΔE (kJ/mol)
1: C4-C5-N6-N7 -165°; C5-N6-N7-H20 -93°; C10-C11-C12-O13 64°; C11-C12-O13-H27 -80° | 0.0
2: C4-C5-N6-N7 -176°; C5-N6-N7-H20 -33°; C10-C11-C12-O13 -59°; C11-C12-O13-H27 59° | 14.7
3: C4-C5-N6-N7 69°; C5-N6-N7-H20 -33°; C10-C11-C12-O13 -58°; C11-C12-O13-H27 65° | 16.1
4: C4-C5-N6-N7 -172°; C5-N6-N7-H20 85°; C10-C11-C12-O13 179°; C11-C12-O13-H27 70° | 17.0
5: C4-C5-N6-N7 80°; C5-N6-N7-H20 -85°; C10-C11-C12-O13 -59°; C11-C12-O13-H27 58° | 19.3

C#C[C@@H]1C[C@@H](NS(=O)(=O)[C@H]2CC[C@@H]([Si](C)(C)C)CC2)[C@H]1N(C)C

1: C4-C5-N6-S7 -92°; C5-N6-S7-O8 39°; N6-S7-C10-C11 168°; C12-C13-Si14-C15 60°; C5-C20-N21-C22 -77°; S7 on C10 axial; Si14 on C13 equatorial; hydrogen bond N6-H···N21 2.21 Å | 0.0
2: C4-C5-N6-S7 -131°; C5-N6-S7-O8 -143°; N6-S7-C10-C11 -179°; C12-C13-Si14-C15 -49°; C5-C20-N21-C22 -74°; hydrogen bond N6-H···N21 2.16 Å | 14.5
3: C4-C5-N6-S7 -89°; C5-N6-S7-O8 170°; N6-S7-C10-C11 177°; C12-C13-Si14-C15 71°; C5-C20-N21-C22 -78°; hydrogen bond N6-H···N21 2.23 Å | 15.6
4: C4-C5-N6-S7 -76°; C5-N6-S7-O8 19°; N6-S7-C10-C11 168°; C12-C13-Si14-C15 58°; C5-C20-N21-C22 -87°; S7 on C10 axial; Si14 on C13 equatorial | 15.8
5: C4-C5-N6-S7 -69°; C5-N6-S7-O8 4°; N6-S7-C10-C11 61°; C12-C13-Si14-C15 70°; C5-C20-N21-C22 165° | 20.0

C#C[C@@H]1C[C@@H](NS(=O)(=O)[C@H]2CC[C@H]([Si](C)(C)C)CC2)[C@@H]1N(C)C

1: C4-C5-N6-S7 -109°; C5-N6-S7-O8 176°; N6-S7-C10-C11 60°; C12-C13-Si14-C15 58°; C5-C20-N21-C22 63°; S7 on C10 equatorial; Si14 on C13 equatorial | 0.0
2: C4-C5-N6-S7 -76°; C5-N6-S7-O8 10°; N6-S7-C10-C11 -62°; C12-C13-Si14-C15 176°; C5-C20-N21-C22 -170°; S7 on C10 equatorial; Si14 on C13 equatorial | 0.0
3: C4-C5-N6-S7 -134°; C5-N6-S7-O8 -152°; N6-S7-C10-C11 -62°; C12-C13-Si14-C15 -179°; C5-C20-N21-C22 -172°; S7 on C10 equatorial; Si14 on C13 equatorial | 0.7
4: C4-C5-N6-S7 -135°; C5-N6-S7-O8 -150°; N6-S7-C10-C11 177°; C12-C13-Si14-C15 172°; C5-C20-N21-C22 -172°; S7 on C10 equatorial; Si14 on C13 equatorial | 1.7
5: C4-C5-N6-S7 55°; C5-N6-S7-O8 -145°; N6-S7-C10-C11 59°; C12-C13-Si14-C15 59°; C5-C20-N21-C22 67°; S7 on C10 equatorial; Si14 on C13 equatorial | 4.1